Relaxed molecules, computed positions (Å). Atoms in the order of the SMILES, hydrogens last

# O=[N+]([O-])c1ccc([C@H]2C=CCC[C@@H]2[C@H]2CO2)cc1

Positions:
O1 2.700 3.831 3.297
N2 3.214 3.092 2.469
O3 4.373 3.172 2.089
C4 2.379 2.032 1.891
C5 1.064 1.917 2.303
C6 0.281 0.909 1.753
C7 0.804 0.031 0.805
C8 -0.035 -1.043 0.144
C9 -1.184 -1.499 0.999
C10 -2.464 -1.223 0.737
C11 -2.912 -0.400 -0.435
C12 -1.747 0.328 -1.101
C13 -0.523 -0.575 -1.243
C14 -0.806 -1.770 -2.113
C15 -0.493 -1.753 -3.539
O16 0.353 -2.444 -2.613
C17 2.141 0.176 0.418
C18 2.938 1.176 0.954
H19 0.671 2.601 3.038
H20 -0.747 0.799 2.070
H21 0.628 -1.897 -0.023
H22 -0.936 -2.086 1.876
H23 -3.232 -1.616 1.392
H24 -3.663 0.321 -0.107
H25 -3.422 -1.049 -1.154
H26 -2.047 0.705 -2.080
H27 -1.467 1.193 -0.497
H28 0.286 -0.021 -1.722
H29 -1.581 -2.448 -1.770
H30 -0.058 -0.858 -3.968
H31 -1.038 -2.392 -4.221
H32 2.556 -0.504 -0.315
H33 3.970 1.297 0.665

Bonds of each atom but hydrogen, with their lengths:
O1: N2 1.223
N2: O1 1.223, O3 1.222, C4 1.468
O3: N2 1.222
C4: N2 1.468, C5 1.383, C18 1.387
C5: C4 1.383, C6 1.390, H19 1.078
C6: C5 1.390, C7 1.394, H20 1.081
C7: C6 1.394, C8 1.515, C17 1.399
C8: C7 1.515, C9 1.503, C13 1.543, H21 1.094
C9: C8 1.503, C10 1.335, H22 1.084
C10: C9 1.335, C11 1.501, H23 1.083
C11: C10 1.501, C12 1.527, H24 1.092, H25 1.095
C12: C11 1.527, C13 1.528, H26 1.091, H27 1.092
C13: C8 1.543, C12 1.528, C14 1.505, H28 1.091
C14: C13 1.505, C15 1.460, O16 1.431, H29 1.085
C15: C14 1.460, O16 1.432, H30 1.084, H31 1.082
O16: C14 1.431, C15 1.432
C17: C7 1.399, C18 1.387, H32 1.083
C18: C4 1.387, C17 1.387, H33 1.079

Angles: O1–N2–O3 125°, O1–N2–C4 118°, O3–N2–C4 118°, N2–C4–C5 119°, N2–C4–C18 119°, C5–C4–C18 122°, C4–C5–C6 119°, C5–C6–C7 121°, C6–C7–C8 122°, C6–C7–C17 119°, C8–C7–C17 119°, C7–C8–C9 113°, C7–C8–C13 111°, C9–C8–C13 111°, C8–C9–C10 124°, C9–C10–C11 124°, C10–C11–C12 112°, C11–C12–C13 112°, C8–C13–C12 110°, C8–C13–C14 110°, C12–C13–C14 112°, C13–C14–C15 121°, C13–C14–O16 115°, C15–C14–O16 59°, C14–C15–O16 59°, C14–O16–C15 61°, C7–C17–C18 121°, C4–C18–C17 118°

# O=C(/C=C/C1CC1)OCOC(F)(F)F

Positions:
O1 -0.691 -2.686 1.326
C2 -0.468 -1.682 0.693
C3 -1.500 -0.798 0.142
C4 -1.230 0.324 -0.537
C5 -2.247 1.221 -1.083
C6 -1.947 2.703 -1.125
C7 -1.957 1.919 -2.394
O8 0.793 -1.265 0.427
C9 1.793 -2.090 0.998
O10 3.032 -1.510 0.673
C11 3.501 -0.604 1.554
F12 4.615 -0.099 1.062
F13 3.773 -1.154 2.740
F14 2.642 0.389 1.779
H15 -2.513 -1.121 0.334
H16 -0.194 0.600 -0.699
H17 -3.274 0.940 -0.901
H18 -2.769 3.373 -0.930
H19 -0.993 3.022 -0.733
H20 -1.010 1.702 -2.864
H21 -2.786 2.050 -3.072
H22 1.652 -2.165 2.074
H23 1.780 -3.072 0.540

Bonds of each atom but hydrogen, with their lengths:
O1: C2 1.208
C2: O1 1.208, C3 1.466, O8 1.355
C3: C2 1.466, C4 1.339, H15 1.080
C4: C3 1.339, C5 1.462, H16 1.084
C5: C4 1.462, C6 1.513, C7 1.513, H17 1.080
C6: C5 1.513, C7 1.492, H18 1.078, H19 1.080
C7: C5 1.513, C6 1.492, H20 1.079, H21 1.079
O8: C2 1.355, C9 1.417
C9: O8 1.417, O10 1.406, H22 1.088, H23 1.084
O10: C9 1.406, C11 1.348
C11: O10 1.348, F12 1.318, F13 1.335, F14 1.332
F12: C11 1.318
F13: C11 1.335
F14: C11 1.332

Angles: O1–C2–C3 125°, O1–C2–O8 122°, C3–C2–O8 113°, C2–C3–C4 124°, C3–C4–C5 124°, C4–C5–C6 118°, C4–C5–C7 118°, C6–C5–C7 59°, C5–C6–C7 60°, C5–C7–C6 60°, C2–O8–C9 113°, O8–C9–O10 107°, C9–O10–C11 116°, O10–C11–F12 108°, O10–C11–F13 112°, O10–C11–F14 113°, F12–C11–F13 108°, F12–C11–F14 109°, F13–C11–F14 107°

# C#C[C@H](C=O)/C=C\CC

Positions:
C1 -1.132 1.622 -3.453
C2 -0.945 1.080 -2.394
C3 -0.705 0.485 -1.082
C4 -1.071 1.487 0.007
O5 -1.746 1.209 0.965
C6 0.754 0.118 -0.890
C7 1.197 -0.740 0.034
C8 0.375 -1.491 1.032
C9 0.673 -1.028 2.459
H10 -1.304 2.082 -4.395
H11 -1.346 -0.385 -0.943
H12 -0.639 2.494 -0.125
H13 1.460 0.625 -1.535
H14 2.269 -0.899 0.088
H15 0.606 -2.556 0.945
H16 -0.688 -1.372 0.832
H17 0.388 0.014 2.589
H18 0.118 -1.624 3.182
H19 1.735 -1.122 2.685

Bonds of each atom but hydrogen, with their lengths:
C1: C2 1.204, H10 1.062
C2: C1 1.204, C3 1.460
C3: C2 1.460, C4 1.524, C6 1.517, H11 1.090
C4: C3 1.524, O5 1.204, H12 1.104
O5: C4 1.204
C6: C3 1.517, C7 1.336, H13 1.082
C7: C6 1.336, C8 1.495, H14 1.085
C8: C7 1.495, C9 1.530, H15 1.093, H16 1.088
C9: C8 1.530, H17 1.088, H18 1.089, H19 1.090

Angles: C1–C2–C3 177°, C2–C3–C4 110°, C2–C3–C6 112°, C4–C3–C6 107°, C3–C4–O5 123°, C3–C6–C7 124°, C6–C7–C8 127°, C7–C8–C9 111°

# COCCN(C=O)CC(C)=O

Positions:
C1 -0.825 1.693 -1.773
O2 -0.962 0.430 -1.159
C3 -0.036 -0.501 -1.691
C4 -0.070 -1.750 -0.839
N5 0.531 -1.565 0.470
C6 1.822 -1.950 0.665
O7 2.503 -2.539 -0.147
C8 -0.102 -0.687 1.415
C9 0.301 0.778 1.263
C10 -0.648 1.778 1.859
O11 1.345 1.086 0.736
H12 -1.587 2.345 -1.354
H13 -0.974 1.621 -2.854
H14 0.164 2.114 -1.575
H15 0.973 -0.077 -1.683
H16 -0.308 -0.746 -2.724
H17 0.491 -2.541 -1.331
H18 -1.105 -2.072 -0.710
H19 2.186 -1.690 1.669
H20 -1.183 -0.779 1.328
H21 0.168 -0.984 2.433
H22 -1.566 1.779 1.271
H23 -0.201 2.767 1.855
H24 -0.913 1.491 2.877

Bonds of each atom but hydrogen, with their lengths:
C1: O2 1.411, H12 1.087, H13 1.094, H14 1.093
O2: C1 1.411, C3 1.417
C3: O2 1.417, C4 1.512, H15 1.094, H16 1.096
C4: C3 1.512, N5 1.452, H17 1.087, H18 1.092
N5: C4 1.452, C6 1.361, C8 1.437
C6: N5 1.361, O7 1.212, H19 1.099
O7: C6 1.212
C8: N5 1.437, C9 1.527, H20 1.088, H21 1.094
C9: C8 1.527, C10 1.502, O11 1.209
C10: C9 1.502, H22 1.090, H23 1.085, H24 1.090
O11: C9 1.209

Angles: C1–O2–C3 111°, O2–C3–C4 108°, C3–C4–N5 113°, C4–N5–C6 119°, C4–N5–C8 119°, C6–N5–C8 120°, N5–C6–O7 125°, N5–C8–C9 114°, C8–C9–C10 116°, C8–C9–O11 121°, C10–C9–O11 123°

# CCC(=O)[C@H](O)Cc1ccccc1

Positions:
C1 -1.038 -2.653 1.764
C2 -1.610 -1.597 0.836
C3 -0.839 -1.461 -0.450
O4 0.111 -2.165 -0.721
C5 -1.294 -0.416 -1.459
O6 -0.558 -0.554 -2.643
C7 -1.165 1.014 -0.905
C8 0.214 1.332 -0.397
C9 0.479 1.390 0.971
C10 1.764 1.643 1.441
C11 2.804 1.844 0.544
C12 2.550 1.800 -0.823
C13 1.266 1.547 -1.291
H14 -0.021 -2.398 2.055
H15 -1.645 -2.736 2.664
H16 -1.005 -3.622 1.275
H17 -2.646 -1.822 0.566
H18 -1.639 -0.619 1.320
H19 -2.354 -0.600 -1.670
H20 0.115 -1.224 -2.452
H21 -1.432 1.683 -1.723
H22 -1.902 1.162 -0.113
H23 -0.328 1.250 1.679
H24 1.948 1.687 2.507
H25 3.804 2.040 0.905
H26 3.354 1.964 -1.527
H27 1.070 1.510 -2.353

Bonds of each atom but hydrogen, with their lengths:
C1: C2 1.518, H14 1.088, H15 1.089, H16 1.086
C2: C1 1.518, C3 1.506, H17 1.094, H18 1.092
C3: C2 1.506, O4 1.213, C5 1.522
O4: C3 1.213
C5: C3 1.522, O6 1.401, C7 1.539, H19 1.096
O6: C5 1.401, H20 0.969
C7: C5 1.539, C8 1.504, H21 1.090, H22 1.092
C8: C7 1.504, C9 1.395, C13 1.397
C9: C8 1.395, C10 1.391, H23 1.083
C10: C9 1.391, C11 1.388, H24 1.083
C11: C10 1.388, C12 1.391, H25 1.081
C12: C11 1.391, C13 1.390, H26 1.081
C13: C8 1.397, C12 1.390, H27 1.081

Angles: C1–C2–C3 113°, C2–C3–O4 123°, C2–C3–C5 118°, O4–C3–C5 119°, C3–C5–O6 110°, C3–C5–C7 112°, O6–C5–C7 111°, C5–C7–C8 113°, C7–C8–C9 121°, C7–C8–C13 120°, C9–C8–C13 119°, C8–C9–C10 121°, C9–C10–C11 120°, C10–C11–C12 120°, C11–C12–C13 120°, C8–C13–C12 121°

# C=C(C)c1cc(CCO)on1

Positions:
C1 -0.674 2.811 1.207
C2 -0.149 2.398 0.049
C3 0.059 3.314 -1.118
C4 0.254 0.998 -0.125
C5 0.159 -0.095 0.790
C6 0.680 -1.143 0.109
C7 0.828 -2.589 0.409
C8 -0.273 -3.409 -0.260
O9 -1.556 -3.082 0.236
O10 1.058 -0.743 -1.123
N11 0.787 0.615 -1.262
H12 -0.814 2.141 2.043
H13 -0.971 3.841 1.340
H14 1.111 3.345 -1.399
H15 -0.276 4.318 -0.875
H16 -0.488 2.956 -1.990
H17 -0.225 -0.102 1.794
H18 0.776 -2.732 1.487
H19 1.802 -2.933 0.059
H20 -0.126 -4.464 -0.040
H21 -0.224 -3.277 -1.344
H22 -1.739 -2.167 0.010

Bonds of each atom but hydrogen, with their lengths:
C1: C2 1.337, H12 1.080, H13 1.080
C2: C1 1.337, C3 1.498, C4 1.467
C3: C2 1.498, H14 1.089, H15 1.086, H16 1.090
C4: C2 1.467, C5 1.429, N11 1.313
C5: C4 1.429, C6 1.354, H17 1.075
C6: C5 1.354, C7 1.484, O10 1.349
C7: C6 1.484, C8 1.527, H18 1.089, H19 1.091
C8: C7 1.527, O9 1.414, H20 1.088, H21 1.093
O9: C8 1.414, H22 0.960
O10: C6 1.349, N11 1.392
N11: C4 1.313, O10 1.392

Angles: C1–C2–C3 123°, C1–C2–C4 120°, C3–C2–C4 117°, C2–C4–C5 129°, C2–C4–N11 120°, C5–C4–N11 111°, C4–C5–C6 104°, C5–C6–C7 134°, C5–C6–O10 110°, C7–C6–O10 116°, C6–C7–C8 111°, C7–C8–O9 112°, C6–O10–N11 109°, C4–N11–O10 106°